Effects of one substituent (calculated, gas phase, 298.15 K, ±0.03 eV)

Bond dissociation enthalpy

| substituent | molecule | product | bond dissociation enthalpy (eV) |
| --- | --- | --- | --- |
| bromo | COP(=O)(CC(O)CBr)OC | COP(=O)(C[C](O)CBr)OC + [H] | 3.910 |
| chloro | COP(=O)(CC(O)CCl)OC | COP(=O)(C[C](O)CCl)OC + [H] | 3.935 |
| tert-butyl | COP(=O)(CC(O)CC(C)(C)C)OC | COP(=O)(C[C](O)CC(C)(C)C)OC + [H] | 3.955 |
| nitro | COP(=O)(CC(O)C[N+](=O)[O-])OC | COP(=O)(C[C](O)C[N+](=O)[O-])OC + [H] | 3.958 |
| methylthio | COP(=O)(CC(O)CSC)OC | COP(=O)(C[C](O)CSC)OC + [H] | 3.983 |
| acetoxy | COP(=O)(CC(O)COC(C)=O)OC | COP(=O)(C[C](O)COC(C)=O)OC + [H] | 3.987 |
| H | COP(=O)(CC(C)O)OC | COP(=O)(C[C](C)O)OC + [H] | 4.041 |
| cyano | COP(=O)(CC(O)CC#N)OC | COP(=O)(C[C](O)CC#N)OC + [H] | 4.073 |

Proton affinity

| substituent | molecule | product | proton affinity (eV) |
| --- | --- | --- | --- |
| cyano | N#CNC(C(=O)O)c1ccc(C#N)cc1 | N#C[NH2+]C(C(=O)O)c1ccc(C#N)cc1 | 7.870 |
| bromo | N#Cc1ccc(C(NBr)C(=O)O)cc1 | N#Cc1ccc(C([NH2+]Br)C(=O)O)cc1 | 8.853 |
| cyanomethyl | N#CCNC(C(=O)O)c1ccc(C#N)cc1 | N#CC[NH2+]C(C(=O)O)c1ccc(C#N)cc1 | 8.933 |
| H | N#Cc1ccc(C(N)C(=O)O)cc1 | N#Cc1ccc(C([NH3+])C(=O)O)cc1 | 9.180 |
| acetamido | CC(=O)NNC(C(=O)O)c1ccc(C#N)cc1 | CC(=O)N[NH2+]C(C(=O)O)c1ccc(C#N)cc1 | 9.207 |
| propargyl | C#CCNC(C(=O)O)c1ccc(C#N)cc1 | C#CC[NH2+]C(C(=O)O)c1ccc(C#N)cc1 | 9.370 |
| methoxymethyl | COCNC(C(=O)O)c1ccc(C#N)cc1 | COC[NH2+]C(C(=O)O)c1ccc(C#N)cc1 | 9.380 |
| ethyl | CCNC(C(=O)O)c1ccc(C#N)cc1 | CC[NH2+]C(C(=O)O)c1ccc(C#N)cc1 | 9.617 |